Enthalpies of homolysis of CP(C)(=O)C=CBr (computed, gas phase, 298.15 K, machine-learned potential, ±0.4 kcal/mol):

| bond | radicals formed | enthalpy of homolysis (kcal/mol) |
| --- | --- | --- |
| C-Br | [CH]=CP(C)(C)=O + [Br] | 79.8 |
| C-P | [CH3] + C[P](=O)C=CBr | 85.5 |
| C-P | C[P](C)=O + [CH]=CBr | 95.2 |
| C-H | [CH2]P(C)(=O)C=CBr + [H] | 103.0 |
| C-H | CP(C)(=O)[C]=CBr + [H] | 107.9 |
| C-H | CP(C)(=O)C=[C]Br + [H] | 108.6 |